Bonds broken and formed (calculated, gas phase, 298.15 K, bond dissociation enthalpies in kcal/mol, ±0.5 kcal/mol)

C=CCCC(C)Cl + CCl → CCCC(C)Cl + C=CCl
Broken: C-C in C=CCCC(C)Cl 101.0, C-Cl in CCl 83.6
Formed: C-C in CCCC(C)Cl 89.7, C-Cl in C=CCl 94.6
ΔH = 184.6 - 184.3 = 0.3 kcal/mol